Isomers (calculated, gas phase, 298.15 K):

**C9H22BO2PSSi (±0.011 eV)**

isomer: enthalpy above the lowest of these (eV)
CP(C)[C@@H]1C[C@@H](B(O)O)S[C@@H]1[Si](C)(C)C: 0.190
CP(C)[C@@H]1C[C@H](B(O)O)S[C@@H]1[Si](C)(C)C: 0.020
CP(C)[C@@H]1C[C@H](B(O)O)S[C@H]1[Si](C)(C)C: 0.052
CP(C)[C@@H]1C[C@@H](B(O)O)S[C@H]1[Si](C)(C)C: 0.000

**C6H11Br (±0.007 eV)**

CCC/C=C/CBr: 0.000
CCC/C=C\CBr: 0.047

**C5H8O4S (±0.02 eV)**

CSCOC(=O)CC(=O)O: 0.000
CC(=O)OCOC(=O)CS: 0.188
C=COC(=O)CS(C)(=O)=O: 1.421
CC(=O)OC(=O)C[S@@](C)=O: 0.874
COC(=O)CC(=O)OCS: 0.361

**C6H10N2O (±0.008 eV)**

N#C[C@@H]1CCC[C@H](N)O1: 0.036
N#C[C@@H]1CCC[C@@H](N)O1: 0.000